Computed positions (Å) and forces (kJ/mol/Å, ±0.9), a distorted molecule. Atoms in the order of the SMILES, hydrogens last

**CC(C)/C(=C/C(F)(F)F)C1CC1**

Energy above the relaxed shape: 37.6 kJ/mol

Positions:
C1 -0.991 1.938 -1.120
C2 -1.021 0.701 -0.198
C3 -2.161 -0.261 -0.663
C4 0.329 -0.061 -0.183
C5 1.105 -0.137 -1.261
C6 2.379 -0.883 -1.357
F7 3.248 -0.469 -0.407
F8 2.933 -0.700 -2.552
F9 2.203 -2.174 -1.140
C10 0.664 -0.735 1.116
C11 0.674 0.043 2.413
C12 -0.337 -1.000 2.179
H13 -0.198 2.584 -0.852
H14 -1.938 2.473 -1.013
H15 -0.884 1.633 -2.177
H16 -1.223 1.025 0.772
H17 -3.123 0.221 -0.610
H18 -1.947 -0.535 -1.743
H19 -2.156 -1.143 -0.048
H20 0.815 0.388 -2.198
H21 1.497 -1.417 1.013
H22 1.465 -0.095 3.055
H23 0.342 1.123 2.312
H24 -1.383 -0.724 2.004
H25 -0.179 -1.939 2.740

Forces:
C1 -89.7 -109.6 -19.5
C2 61.2 -77.8 -252.1
C3 141.2 37.4 -107.1
C4 -114.1 20.6 111.9
C5 -69.9 88.9 -125.3
C6 -36.1 91.9 83.0
F7 30.7 -4.4 -36.2
F8 32.0 -24.4 -3.1
F9 22.3 -99.9 -27.2
C10 90.8 17.5 -112.4
C11 -174.3 268.4 -163.3
C12 -77.9 -129.7 69.2
H13 79.7 67.6 16.5
H14 11.0 -1.6 -11.2
H15 -5.7 21.5 46.5
H16 -31.7 51.2 162.2
H17 -32.3 18.9 4.0
H18 -34.8 13.1 123.0
H19 -13.4 -47.7 5.8
H20 28.5 -46.9 81.6
H21 -24.6 -17.6 23.4
H22 143.7 -41.7 125.9
H23 40.4 -142.0 26.6
H24 57.3 -12.1 19.8
H25 -34.3 58.0 -42.0